Conformers (computed, isolated molecules, atoms numbered as in the SMILES, hydrogens last, machine-learned potential, ±0.1 kcal/mol)

N#Cc1nc(Cl)nn1C(=O)OCNN

conformer: shape, energy above the lowest (kcal/mol)
1: N7-N8-C9-O10 9°; N8-C9-O11-C12 -173°; C9-O11-C12-N13 172°; O11-C12-N13-N14 -64°; C12-N13-N14-H18 -151°, 0.00
2: N7-N8-C9-O10 -179°; N8-C9-O11-C12 179°; C9-O11-C12-N13 72°; O11-C12-N13-N14 65°; C12-N13-N14-H18 150°, 0.98
3: N7-N8-C9-O10 179°; N8-C9-O11-C12 178°; C9-O11-C12-N13 -174°; O11-C12-N13-N14 65°; C12-N13-N14-H18 -86°, 1.37
4: N7-N8-C9-O10 -11°; N8-C9-O11-C12 176°; C9-O11-C12-N13 170°; O11-C12-N13-N14 59°; C12-N13-N14-H18 80°, 1.75
5: N7-N8-C9-O10 177°; N8-C9-O11-C12 177°; C9-O11-C12-N13 -178°; O11-C12-N13-N14 59°; C12-N13-N14-H18 83°, 1.97

COC[C@H]1COC(=O)[C@H]1c1ccc(F)cc1

1: C1-O2-C3-C4 -173°; O2-C3-C4-C5 -55°; C7-C9-C10-C11 -156°, 0.00
2: C1-O2-C3-C4 180°; O2-C3-C4-C5 63°; C7-C9-C10-C11 -156°, 0.10
3: C1-O2-C3-C4 -179°; O2-C3-C4-C5 64°; C7-C9-C10-C11 -161°, 0.12
4: C1-O2-C3-C4 175°; O2-C3-C4-C5 177°; C7-C9-C10-C11 29°, 0.25
5: C1-O2-C3-C4 -177°; O2-C3-C4-C5 62°; C7-C9-C10-C11 -149°, 0.82